## Computed enthalpies of homolysis (gas phase, 298.15 K, ±0.7 kcal/mol)

### C=C(C(C)=O)c1cocc1OCC(Cn1cnnn1)OC(F)(F)F

bond: radicals formed | enthalpy of homolysis (kcal/mol)
C-C: C=[C]c1cocc1OCC(Cn1cnnn1)OC(F)(F)F + C[C]=O | 90.4
C-C: C=C([C]=O)c1cocc1OCC(Cn1cnnn1)OC(F)(F)F + [CH3] | 85.3
C-C: C=[C]C(C)=O + FC(F)(F)OC(COc1[c]coc1)Cn1cnnn1 | 124.0
C-O: C=C(C(C)=O)c1[c]coc1 + [O]CC(Cn1cnnn1)OC(F)(F)F | 106.6
C-O: C=C(C(C)=O)c1cocc1[O] + [CH2]C(Cn1cnnn1)OC(F)(F)F | 61.2
C-C: [CH2]Oc1cocc1C(=C)C(C)=O + FC(F)(F)O[CH]Cn1cnnn1 | 92.7
C-C: C=C(C(C)=O)c1cocc1OC[CH]OC(F)(F)F + [CH2]n1cnnn1 | 88.5
C-N: [CH2]C(COc1cocc1C(=C)C(C)=O)OC(F)(F)F + C1=NN=N[N]1 | 101.4
C-O: C=C(C(C)=O)c1cocc1OC[CH]Cn1cnnn1 + [O]C(F)(F)F | 98.0
C-O: C=C(C(C)=O)c1cocc1OCC([O])Cn1cnnn1 + F[C](F)F | 104.5
C-F: C=C(C(C)=O)c1cocc1OCC(Cn1cnnn1)O[C](F)F + [F] | 128.1
C-H: [CH]=C(C(C)=O)c1cocc1OCC(Cn1cnnn1)OC(F)(F)F + [H] | 112.1
C-H: [CH2]C(=O)C(=C)c1cocc1OCC(Cn1cnnn1)OC(F)(F)F + [H] | 95.9
C-H: C=C(C(C)=O)c1[c]occ1OCC(Cn1cnnn1)OC(F)(F)F + [H] | 120.1
C-H: C=C(C(C)=O)c1co[c]c1OCC(Cn1cnnn1)OC(F)(F)F + [H] | 120.9
C-H: C=C(C(C)=O)c1cocc1O[CH]C(Cn1cnnn1)OC(F)(F)F + [H] | 97.1
C-H: C=C(C(C)=O)c1cocc1OC[C](Cn1cnnn1)OC(F)(F)F + [H] | 101.0
C-H: C=C(C(C)=O)c1cocc1OCC([CH]n1cnnn1)OC(F)(F)F + [H] | 97.4
C-H: C=C(C(C)=O)c1cocc1OCC(Cn1[c]nnn1)OC(F)(F)F + [H] | 122.0

### C=C(C(C)C)C1(F)CC(NN)CC1(SC)S(=O)(=O)c1ncccn1

C-C: C=[C]C1(F)CC(NN)CC1(SC)S(=O)(=O)c1ncccn1 + C[CH]C | 96.5
C-C: C=C([CH]C)C1(F)CC(NN)CC1(SC)S(=O)(=O)c1ncccn1 + [CH3] | 75.0
C-C: C=[C]C(C)C + CSC1(S(=O)(=O)c2ncccn2)CC(NN)C[C]1F | 92.0
C-F: C=C([C]1CC(NN)CC1(SC)S(=O)(=O)c1ncccn1)C(C)C + [F] | 96.1
C-N: C=C(C(C)C)C1(F)C[CH]CC1(SC)S(=O)(=O)c1ncccn1 + [NH]N | 65.8
N-N: C=C(C(C)C)C1(F)CC([NH])CC1(SC)S(=O)(=O)c1ncccn1 + [NH2] | 65.7
C-S: C=C(C(C)C)C1(F)CC(NN)C[C]1S(=O)(=O)c1ncccn1 + C[S] | 67.0
C-S: C=C(C(C)C)C1(F)CC(NN)CC1([S])S(=O)(=O)c1ncccn1 + [CH3] | 75.1
C-S: C=C(C(C)C)C1(F)CC(NN)C[C]1SC + O=[S](=O)c1ncccn1 | 59.6
C-S: C=C(C(C)C)C1(F)CC(NN)CC1(SC)[S](=O)=O + [c]1ncccn1 | 72.4
C-H: [CH]=C(C(C)C)C1(F)CC(NN)CC1(SC)S(=O)(=O)c1ncccn1 + [H] | 111.9
C-H: C=C([C](C)C)C1(F)CC(NN)CC1(SC)S(=O)(=O)c1ncccn1 + [H] | 89.8
C-H: [CH2]C(C)C(=C)C1(F)CC(NN)CC1(SC)S(=O)(=O)c1ncccn1 + [H] | 103.2
C-H: C=C(C(C)C)C1(F)[CH]C(NN)CC1(SC)S(=O)(=O)c1ncccn1 + [H] | 100.8
C-H: C=C(C(C)C)C1(F)C[C](NN)CC1(SC)S(=O)(=O)c1ncccn1 + [H] | 93.2
N-H: C=C(C(C)C)C1(F)CC([N]N)CC1(SC)S(=O)(=O)c1ncccn1 + [H] | 81.0
N-H: C=C(C(C)C)C1(F)CC(N[NH])CC1(SC)S(=O)(=O)c1ncccn1 + [H] | 81.4
C-H: C=C(C(C)C)C1(F)CC(NN)[CH]C1(SC)S(=O)(=O)c1ncccn1 + [H] | 97.3
C-H: [CH2]SC1(S(=O)(=O)c2ncccn2)CC(NN)CC1(F)C(=C)C(C)C + [H] | 96.2
C-H: C=C(C(C)C)C1(F)CC(NN)CC1(SC)S(=O)(=O)c1n[c]ccn1 + [H] | 108.6
C-H: C=C(C(C)C)C1(F)CC(NN)CC1(SC)S(=O)(=O)c1nc[c]cn1 + [H] | 115.5

### C=C(C(N)=O)C1CCC1

C-C: C=[C]C1CCC1 + N[C]=O | 95.5
C-N: C=C([C]=O)C1CCC1 + [NH2] | 97.1
C-C: C=[C]C(N)=O + [CH]1CCC1 | 101.2
C-H: [CH]=C(C(N)=O)C1CCC1 + [H] | 110.1
N-H: C=C(C([NH])=O)C1CCC1 + [H] | 110.5
C-H: C=C([C]1CCC1)C(N)=O + [H] | 85.1
C-H: C=C(C(N)=O)C1[CH]CC1 + [H] | 100.4
C-H: C=C(C(N)=O)C1C[CH]C1 + [H] | 100.6

### C=C(C)c1cc(COc2ccc3cc[nH]c3c2)c(C(C)=O)cc1Cl

C-C: C=[C]c1cc(COc2ccc3cc[nH]c3c2)c(C(C)=O)cc1Cl + [CH3] | 91.0
C-C: C=[C]C + CC(=O)c1cc(Cl)[c]cc1COc1ccc2cc[nH]c2c1 | 113.3
C-C: C=C(C)c1c[c]c(C(C)=O)cc1Cl + [CH2]Oc1ccc2cc[nH]c2c1 | 99.3
C-O: [CH2]c1cc(C(=C)C)c(Cl)cc1C(C)=O + [O]c1ccc2cc[nH]c2c1 | 50.6
C-O: C=C(C)c1cc(C[O])c(C(C)=O)cc1Cl + [c]1ccc2cc[nH]c2c1 | 101.6
C-C: C=C(C)c1cc(COc2ccc3cc[nH]c3c2)[c]cc1Cl + C[C]=O | 96.9
C-C: C=C(C)c1cc(COc2ccc3cc[nH]c3c2)c([C]=O)cc1Cl + [CH3] | 84.5
C-Cl: C=C(C)c1[c]cc(C(C)=O)c(COc2ccc3cc[nH]c3c2)c1 + [Cl] | 94.6
C-H: [CH]=C(C)c1cc(COc2ccc3cc[nH]c3c2)c(C(C)=O)cc1Cl + [H] | 112.3
C-H: [CH2]C(=C)c1cc(COc2ccc3cc[nH]c3c2)c(C(C)=O)cc1Cl + [H] | 88.6
C-H: C=C(C)c1[c]c(COc2ccc3cc[nH]c3c2)c(C(C)=O)cc1Cl + [H] | 113.9
C-H: C=C(C)c1cc([CH]Oc2ccc3cc[nH]c3c2)c(C(C)=O)cc1Cl + [H] | 83.5
C-H: C=C(C)c1cc(COc2[c]cc3cc[nH]c3c2)c(C(C)=O)cc1Cl + [H] | 114.1
C-H: C=C(C)c1cc(COc2c[c]c3cc[nH]c3c2)c(C(C)=O)cc1Cl + [H] | 113.0
C-H: C=C(C)c1cc(COc2ccc3[c]c[nH]c3c2)c(C(C)=O)cc1Cl + [H] | 119.8
C-H: C=C(C)c1cc(COc2ccc3c[c][nH]c3c2)c(C(C)=O)cc1Cl + [H] | 119.3
N-H: C=C(C)c1cc(COc2ccc3c(c2)[N]C=C3)c(C(C)=O)cc1Cl + [H] | 90.2
C-H: C=C(C)c1cc(COc2[c]c3[nH]ccc3cc2)c(C(C)=O)cc1Cl + [H] | 113.8
C-H: [CH2]C(=O)c1cc(Cl)c(C(=C)C)cc1COc1ccc2cc[nH]c2c1 + [H] | 96.3
C-H: C=C(C)c1cc(COc2ccc3cc[nH]c3c2)c(C(C)=O)[c]c1Cl + [H] | 112.7

### C=C(C)c1ccc2cc(C)cc(F)c2c1

C-C: C=[C]c1ccc2cc(C)cc(F)c2c1 + [CH3] | 92.9
C-C: C=[C]C + Cc1cc(F)c2c[c]ccc2c1 | 113.5
C-C: C=C(C)c1ccc2c[c]cc(F)c2c1 + [CH3] | 104.1
C-F: C=C(C)c1ccc2cc(C)c[c]c2c1 + [F] | 126.7
C-H: [CH]=C(C)c1ccc2cc(C)cc(F)c2c1 + [H] | 111.1
C-H: [CH2]C(=C)c1ccc2cc(C)cc(F)c2c1 + [H] | 88.6
C-H: C=C(C)c1[c]cc2cc(C)cc(F)c2c1 + [H] | 111.4
C-H: C=C(C)c1c[c]c2cc(C)cc(F)c2c1 + [H] | 113.1
C-H: C=C(C)c1ccc2[c]c(C)cc(F)c2c1 + [H] | 113.9
C-H: [CH2]c1cc(F)c2cc(C(=C)C)ccc2c1 + [H] | 88.5
C-H: C=C(C)c1ccc2cc(C)[c]c(F)c2c1 + [H] | 115.3
C-H: C=C(C)c1[c]c2c(F)cc(C)cc2cc1 + [H] | 113.2

### C=C(C)c1cccc(C=NOC(C)c2cnns2)c1OC(F)(F)F

C-C: C=[C]c1cccc(C=NOC(C)c2cnns2)c1OC(F)(F)F + [CH3] | 92.8
C-C: C=[C]C + CC(ON=Cc1ccc[c]c1OC(F)(F)F)c1cnns1 | 112.9
C-C: C=C(C)c1ccc[c]c1OC(F)(F)F + [CH]=NOC(C)c1cnns1 | 113.1
N-O: C=C(C)c1cccc(C=[N])c1OC(F)(F)F + CC([O])c1cnns1 | 58.3
C-O: C=C(C)c1cccc(C=N[O])c1OC(F)(F)F + C[CH]c1cnns1 | 51.7
C-C: C=C(C)c1cccc(C=NO[CH]c2cnns2)c1OC(F)(F)F + [CH3] | 75.4
C-C: C=C(C)c1cccc(C=NO[CH]C)c1OC(F)(F)F + [c]1cnns1 | 106.4
C-O: C=C(C)c1[c]c(C=NOC(C)c2cnns2)ccc1 + [O]C(F)(F)F | 107.4
C-O: C=C(C)c1cccc(C=NOC(C)c2cnns2)c1[O] + F[C](F)F | 76.6
C-F: C=C(C)c1cccc(C=NOC(C)c2cnns2)c1O[C](F)F + [F] | 127.5
C-H: [CH]=C(C)c1cccc(C=NOC(C)c2cnns2)c1OC(F)(F)F + [H] | 112.7
C-H: [CH2]C(=C)c1cccc(C=NOC(C)c2cnns2)c1OC(F)(F)F + [H] | 88.2
C-H: C=C(C)c1[c]ccc(C=NOC(C)c2cnns2)c1OC(F)(F)F + [H] | 112.7
C-H: C=C(C)c1c[c]cc(C=NOC(C)c2cnns2)c1OC(F)(F)F + [H] | 113.3
C-H: C=C(C)c1cc[c]c(C=NOC(C)c2cnns2)c1OC(F)(F)F + [H] | 114.4
C-H: C=C(C)c1cccc([C]=NOC(C)c2cnns2)c1OC(F)(F)F + [H] | 104.3
C-H: C=C(C)c1cccc(C=NO[C](C)c2cnns2)c1OC(F)(F)F + [H] | 83.1
C-H: [CH2]C(ON=Cc1cccc(C(=C)C)c1OC(F)(F)F)c1cnns1 + [H] | 103.5
C-H: C=C(C)c1cccc(C=NOC(C)c2[c]nns2)c1OC(F)(F)F + [H] | 116.5

### C=C(C)c1n[nH]c(N)n1

C-C: C=[C]c1n[nH]c(N)n1 + [CH3] | 100.9
C-C: C=[C]C + Nc1n[c]n[nH]1 | 122.3
C-N: C=C(C)c1n[c][nH]n1 + [NH2] | 112.2
C-H: [CH]=C(C)c1n[nH]c(N)n1 + [H] | 113.1
C-H: [CH2]C(=C)c1n[nH]c(N)n1 + [H] | 89.5
N-H: C=C(C)C1=N[N]C(N)=N1 + [H] | 88.1
N-H: C=C(C)c1n[nH]c([NH])n1 + [H] | 89.8

### C=C(C)c1nnon1

C-C: C=[C]c1nnon1 + [CH3] | 104.6
C-C: C=[C]C + [c]1nnon1 | 127.3
C-H: [CH]=C(C)c1nnon1 + [H] | 113.6
C-H: [CH2]C(=C)c1nnon1 + [H] | 90.1